**Electron affinities of radicals (calculated, gas phase, 298.15 K, from a machine-learned potential, ±0.4 kcal/mol)**

radical: anion; electron affinity (kcal/mol)
- FC1C[N]SC1: FC1C[N-]SC1; 21.2